Conformers (computed, gas phase, atoms numbered as in the SMILES, hydrogens last, ±0.4 kJ/mol):

O=S(=O)(Nc1ccccc1O)c1nc[nH]n1:

conformer,shape,relative energy (kJ/mol)
1,O1-S2-N4-C5 -52°; S2-N4-C5-C6 68°; C9-C10-O11-H22 -132°; O1-S2-C12-N13 145°; hydrogen bond O11-H···N13 1.90 Å,0.00
2,O1-S2-N4-C5 170°; S2-N4-C5-C6 -107°; C9-C10-O11-H22 155°; O1-S2-C12-N13 -60°; hydrogen bond O11-H···O3 1.88 Å,3.59
3,O1-S2-N4-C5 169°; S2-N4-C5-C6 -107°; C9-C10-O11-H22 155°; O1-S2-C12-N13 120°; hydrogen bond O11-H···O3 1.88 Å,9.24

CSc1nc(Br)nc(C(F)F)n1:

conformer,shape,relative energy (kJ/mol)
1,C1-S2-C3-N4 180°; N7-C8-C9-F10 122°,0.00
2,C1-S2-C3-N4 0°; N7-C8-C9-F10 -59°,0.79
3,C1-S2-C3-N4 -1°; N7-C8-C9-F10 121°,1.40
4,C1-S2-C3-N4 180°; N7-C8-C9-F10 -70°,3.53

OCOc1nnn(B(O)O)n1:

conformer,shape,relative energy (kJ/mol)
1,H12-O1-C2-O3 76°; O1-C2-O3-C4 -67°; C2-O3-C4-N5 5°; N6-N7-B8-O9 -1°; N7-B8-O9-H15 180°; hydrogen bond O1-H···N5 2.20 Å; hydrogen bond O10-H···N11 2.30 Å,0.00
2,H12-O1-C2-O3 -76°; O1-C2-O3-C4 67°; C2-O3-C4-N5 175°; N6-N7-B8-O9 179°; N7-B8-O9-H15 180°; hydrogen bond O1-H···N11 2.23 Å,1.32
3,H12-O1-C2-O3 -68°; O1-C2-O3-C4 -74°; C2-O3-C4-N5 176°; N6-N7-B8-O9 -177°; N7-B8-O9-H15 1°,13.55
4,H12-O1-C2-O3 75°; O1-C2-O3-C4 -67°; C2-O3-C4-N5 -174°; N6-N7-B8-O9 0°; N7-B8-O9-H15 180°; hydrogen bond O1-H···N11 2.21 Å,27.80
5,H12-O1-C2-O3 -67°; O1-C2-O3-C4 -76°; C2-O3-C4-N5 170°; N6-N7-B8-O9 -180°; N7-B8-O9-H15 180°,39.53

CC(C)(C)/C=N/CCF:

conformer,shape,relative energy (kJ/mol)
1,C1-C2-C5-N6 -121°; C5-N6-C7-C8 113°; N6-C7-C8-F9 -69°,0.00
2,C1-C2-C5-N6 -119°; C5-N6-C7-C8 124°; N6-C7-C8-F9 175°,3.51

FC(F)CSc1ccncc1OCBr:

conformer,shape,relative energy (kJ/mol)
1,F1-C2-C4-S5 177°; C2-C4-S5-C6 -72°; C4-S5-C6-C7 123°; C10-C11-O12-C13 2°; C11-O12-C13-Br14 -77°,0.00
2,F1-C2-C4-S5 171°; C2-C4-S5-C6 67°; C4-S5-C6-C7 -129°; C10-C11-O12-C13 3°; C11-O12-C13-Br14 -77°,0.97
3,F1-C2-C4-S5 69°; C2-C4-S5-C6 113°; C4-S5-C6-C7 134°; C10-C11-O12-C13 -2°; C11-O12-C13-Br14 76°,2.74
4,F1-C2-C4-S5 176°; C2-C4-S5-C6 -67°; C4-S5-C6-C7 123°; C10-C11-O12-C13 2°; C11-O12-C13-Br14 74°,2.75
5,F1-C2-C4-S5 68°; C2-C4-S5-C6 112°; C4-S5-C6-C7 140°; C10-C11-O12-C13 58°; C11-O12-C13-Br14 73°,5.60

COC(=O)c1cccc([SiH3])c1:

conformer,shape,relative energy (kJ/mol)
1,C1-O2-C3-O4 0°; O2-C3-C5-C6 -180°,0.00
2,C1-O2-C3-O4 0°; O2-C3-C5-C6 180°,0.01
3,C1-O2-C3-O4 0°; O2-C3-C5-C6 -1°,0.25